## Computed conformers of O=S(=O)(NC1CCCC1)[C@H]1Cc2nc[nH]c2C[C@H]1Cl (gas phase, atoms numbered as in the SMILES, hydrogens last, ±0.4 kJ/mol)

| conformer | shape | ΔE (kJ/mol) |
| --- | --- | --- |
| 1 | O1-S2-N4-C5 -27°; S2-N4-C5-C6 -136°; O1-S2-C10-C11 61° | 0.0 |
| 2 | O1-S2-N4-C5 -26°; S2-N4-C5-C6 118°; O1-S2-C10-C11 60° | 0.8 |
| 3 | O1-S2-N4-C5 138°; S2-N4-C5-C6 161°; O1-S2-C10-C11 60° | 4.1 |
| 4 | O1-S2-N4-C5 -14°; S2-N4-C5-C6 -74°; O1-S2-C10-C11 -177° | 6.7 |
| 5 | O1-S2-N4-C5 -18°; S2-N4-C5-C6 81°; O1-S2-C10-C11 -175° | 9.2 |